## Conformers, computed (isolated molecules, atoms numbered as in the SMILES, hydrogens last, ±0.1 kcal/mol)

### C[C@@H](CO)[C@@H]1[C@@H](Cl)[C@@H](F)SC[C@@]1(N)NC(=O)c1ccccn1

conformer: shape, energy above the lowest (kcal/mol)
- 1: C1-C2-C3-O4 -65°; C2-C3-O4-H29 174°; C1-C2-C5-C6 -99°; C11-C12-N13-H35 58°; C11-C12-N14-C15 63°; C2 on C5 equatorial; Cl7 on C6 equatorial; F9 on C8 axial; N13 on C12 axial; N14 on C12 equatorial, 0.00
- 2: C1-C2-C3-O4 -72°; C2-C3-O4-H29 -68°; C1-C2-C5-C6 71°; C11-C12-N13-H35 59°; C11-C12-N14-C15 -174°; hydrogen bond N13-H···O16 2.19 Å, 1.68
- 3: C1-C2-C3-O4 -75°; C2-C3-O4-H29 174°; C1-C2-C5-C6 71°; C11-C12-N13-H35 59°; C11-C12-N14-C15 -174°; hydrogen bond N13-H···O16 2.19 Å, 1.84
- 4: C1-C2-C3-O4 -70°; C2-C3-O4-H29 171°; C1-C2-C5-C6 -141°; C11-C12-N13-H35 175°; C11-C12-N14-C15 -173°; hydrogen bond N13-H···O16 2.23 Å, 5.49
- 5: C1-C2-C3-O4 -73°; C2-C3-O4-H29 173°; C1-C2-C5-C6 -81°; C11-C12-N13-H35 47°; C11-C12-N14-C15 60°, 6.43

### C[C@@H](CO)[C@@H]1[C@H](Cl)[C@@H](F)SC[C@]1(N)NC(=O)c1ccccn1

- 1: C1-C2-C3-O4 73°; C2-C3-O4-H29 -173°; C1-C2-C5-C6 -168°; C11-C12-N13-H35 58°; C11-C12-N14-C15 66°; hydrogen bond N13-H···O16 2.16 Å, 0.00
- 2: C1-C2-C3-O4 -154°; C2-C3-O4-H29 174°; C1-C2-C5-C6 -175°; C11-C12-N13-H35 -60°; C11-C12-N14-C15 65°; hydrogen bond N13-H···O16 2.16 Å, 0.45
- 3: C1-C2-C3-O4 51°; C2-C3-O4-H29 82°; C1-C2-C5-C6 -156°; C11-C12-N13-H35 -178°; C11-C12-N14-C15 65°; hydrogen bond N13-H···O16 2.21 Å; hydrogen bond N14-H···N22 2.13 Å, 1.47
- 4: C1-C2-C3-O4 161°; C2-C3-O4-H29 -76°; C1-C2-C5-C6 85°; C11-C12-N13-H35 -55°; C11-C12-N14-C15 58°; C2 on C5 equatorial; Cl7 on C6 axial; F9 on C8 axial; N13 on C12 equatorial; N14 on C12 axial; hydrogen bond O4-H···N13 2.15 Å; hydrogen bond N13-H···O16 2.26 Å, 1.59
- 5: C1-C2-C3-O4 50°; C2-C3-O4-H29 148°; C1-C2-C5-C6 47°; C11-C12-N13-H35 -163°; C11-C12-N14-C15 169°; C2 on C5 axial; Cl7 on C6 equatorial; F9 on C8 equatorial; N13 on C12 axial; N14 on C12 equatorial; hydrogen bond O4-H···N22 2.08 Å; hydrogen bond N13-H···O16 2.08 Å; hydrogen bond N14-H···O4 2.08 Å, 2.01

### C[C@@H](CO)[C@@H]1CCN(C)[C@@H]2CCCC[C@@]12C

- 1: C1-C2-C3-O4 -68°; C2-C3-O4-H23 173°; C1-C2-C5-C6 78°; C2 on C5 equatorial; C9 on N8 equatorial; C11 on C10 equatorial; C14 on C15 equatorial; C16 on C15 axial; N8 on C10 equatorial; C16 on C15 axial; C5 on C15 equatorial, 0.00
- 2: C1-C2-C3-O4 -64°; C2-C3-O4-H23 -63°; C1-C2-C5-C6 77°; C2 on C5 equatorial; C9 on N8 equatorial; C11 on C10 equatorial; C14 on C15 equatorial; C16 on C15 axial; N8 on C10 equatorial; C16 on C15 axial; C5 on C15 equatorial, 0.02
- 3: C1-C2-C3-O4 72°; C2-C3-O4-H23 -63°; C1-C2-C5-C6 -174°; C2 on C5 equatorial; C9 on N8 equatorial; C11 on C10 equatorial; C14 on C15 equatorial; C16 on C15 axial; N8 on C10 equatorial; C16 on C15 axial; C5 on C15 equatorial, 0.09
- 4: C1-C2-C3-O4 -174°; C2-C3-O4-H23 -74°; C1-C2-C5-C6 78°; C2 on C5 equatorial; C9 on N8 equatorial; C11 on C10 equatorial; C14 on C15 equatorial; C16 on C15 axial; N8 on C10 equatorial; C16 on C15 axial; C5 on C15 equatorial, 0.10
- 5: C1-C2-C3-O4 -63°; C2-C3-O4-H23 -68°; C1-C2-C5-C6 161°; C2 on C5 equatorial; C9 on N8 equatorial; C11 on C10 equatorial; C14 on C15 equatorial; C16 on C15 axial; N8 on C10 equatorial; C16 on C15 axial; C5 on C15 equatorial, 0.47

### C[C@@H](CO)[C@@H]1CCN(C)[C@@H]2CCCC[C@]12C

- 1: C1-C2-C3-O4 -64°; C2-C3-O4-H23 -64°; C1-C2-C5-C6 -89°; C2 on C5 equatorial; C9 on N8 equatorial; C11 on C10 equatorial; C14 on C15 axial; C16 on C15 equatorial; N8 on C10 axial; C16 on C15 axial; C5 on C15 equatorial, 0.00
- 2: C1-C2-C3-O4 49°; C2-C3-O4-H23 -69°; C1-C2-C5-C6 -91°; C2 on C5 equatorial; C9 on N8 equatorial; C11 on C10 equatorial; C14 on C15 axial; C16 on C15 equatorial; N8 on C10 axial; C16 on C15 axial; C5 on C15 equatorial, 1.04
- 3: C1-C2-C3-O4 72°; C2-C3-O4-H23 -62°; C1-C2-C5-C6 -175°; C2 on C5 equatorial; C9 on N8 equatorial; C11 on C10 equatorial; C14 on C15 axial; C16 on C15 equatorial; N8 on C10 axial; C16 on C15 axial; C5 on C15 equatorial, 3.35
- 4: C1-C2-C3-O4 72°; C2-C3-O4-H23 -173°; C1-C2-C5-C6 -175°; C2 on C5 equatorial; C9 on N8 equatorial; C11 on C10 equatorial; C14 on C15 axial; C16 on C15 equatorial; N8 on C10 axial; C16 on C15 axial; C5 on C15 equatorial, 3.38
- 5: C1-C2-C3-O4 -69°; C2-C3-O4-H23 173°; C1-C2-C5-C6 78°; C2 on C5 equatorial; C9 on N8 equatorial; C11 on C10 equatorial; C14 on C15 axial; C16 on C15 equatorial; N8 on C10 axial; C16 on C15 axial; C5 on C15 equatorial, 3.83

### C[C@@H](CO)[C@@H]1CCN(C)[C@H]2CCCC[C@@]21C

- 1: C1-C2-C3-O4 -62°; C2-C3-O4-H23 -179°; C1-C2-C5-C6 -66°; C2 on C5 axial; C9 on N8 equatorial; C11 on C10 equatorial; C14 on C15 equatorial; C16 on C15 axial; N8 on C10 equatorial; C16 on C15 axial; C5 on C15 equatorial, 0.00
- 2: C1-C2-C3-O4 -169°; C2-C3-O4-H23 67°; C1-C2-C5-C6 -74°; C2 on C5 axial; C9 on N8 equatorial; C11 on C10 equatorial; C14 on C15 equatorial; C16 on C15 axial; N8 on C10 equatorial; C16 on C15 axial; C5 on C15 equatorial, 1.33
- 3: C1-C2-C3-O4 -70°; C2-C3-O4-H23 170°; C1-C2-C5-C6 77°; C2 on C5 axial; C9 on N8 equatorial; C11 on C10 equatorial; C14 on C15 equatorial; C16 on C15 axial; N8 on C10 equatorial; C16 on C15 axial; C5 on C15 equatorial, 2.29
- 4: C1-C2-C3-O4 66°; C2-C3-O4-H23 62°; C1-C2-C5-C6 -167°, 4.08
- 5: C1-C2-C3-O4 -52°; C2-C3-O4-H23 -66°; C1-C2-C5-C6 -165°, 4.82

### C[C@@H](CO)[C@@H]1CNc2nnc(B(O)O)nc2C1

- 1: C1-C2-C3-O4 71°; C2-C3-O4-H24 -75°; C1-C2-C5-C6 -166°; N10-C11-B12-O13 -1°; C11-B12-O13-H29 0°, 0.00
- 2: C1-C2-C3-O4 -178°; C2-C3-O4-H24 72°; C1-C2-C5-C6 68°; N10-C11-B12-O13 0°; C11-B12-O13-H29 0°, 0.96
- 3: C1-C2-C3-O4 56°; C2-C3-O4-H24 -172°; C1-C2-C5-C6 -69°; N10-C11-B12-O13 180°; C11-B12-O13-H29 0°, 1.00
- 4: C1-C2-C3-O4 -63°; C2-C3-O4-H24 179°; C1-C2-C5-C6 169°; N10-C11-B12-O13 0°; C11-B12-O13-H29 0°, 1.22
- 5: C1-C2-C3-O4 -62°; C2-C3-O4-H24 -68°; C1-C2-C5-C6 59°; N10-C11-B12-O13 0°; C11-B12-O13-H29 0°, 1.53